# Computed vibrations (gas phase, harmonic)

## COc1ccnnc1S(=O)(=O)NC1OCCO1, C8H11N3O5S

Vibrational wavenumbers, cm⁻¹: 28, 34, 66, 101, 113, 126, 139, 147, 197, 204, 220, 251, 297, 302, 333, 360, 381, 472, 480, 509, 560, 580, 595, 621, 638, 687, 725, 781, 799, 850, 858, 879, 944, 964, 982, 988, 1002, 1042, 1059, 1078, 1086, 1133, 1150, 1161, 1176, 1181, 1210, 1216, 1241, 1243, 1263, 1319, 1348, 1365, 1390, 1394, 1406, 1416, 1451, 1457, 1490, 1510, 1511, 1525, 1537, 1601, 1616, 3036, 3047, 3068, 3112, 3128, 3150, 3160, 3180, 3196, 3229, 3583
Zero-point energy: 554 kJ/mol
Entropy at 298.15 K (vibrations below 60 cm^-1 counted as 60): 523.8 J/(mol K)
Rotational constants (GHz): 0.734, 0.362, 0.285

## N#Cc1n[nH]c(C(N)=O)c1Cl, C5H3ClN4O

Vibrational wavenumbers, cm⁻¹: 71, 82, 113, 168, 224, 255, 284, 284, 361, 424, 483, 522, 564, 598, 640, 656, 681, 716, 737, 786, 1024, 1108, 1116, 1224, 1275, 1367, 1439, 1468, 1499, 1587, 1636, 1758, 2300, 3592, 3630, 3732
Zero-point energy: 230 kJ/mol
Entropy at 298.15 K (vibrations below 60 cm^-1 counted as 60): 412.8 J/(mol K)
Rotational constants (GHz): 1.735, 0.731, 0.514

## ONc1cccc(COC2CCCCC2)c1, C13H19NO2

Vibrational wavenumbers, cm⁻¹: 18, 23, 34, 76, 115, 142, 192, 207, 226, 246, 293, 330, 348, 351, 410, 427, 443, 449, 457, 501, 535, 544, 594, 646, 707, 741, 787, 798, 809, 844, 860, 894, 904, 904, 910, 943, 960, 965, 989, 1014, 1030, 1048, 1058, 1066, 1072, 1094, 1109, 1128, 1135, 1177, 1183, 1187, 1219, 1270, 1279, 1290, 1292, 1308, 1329, 1340, 1345, 1356, 1372, 1382, 1386, 1388, 1396, 1401, 1418, 1454, 1486, 1492, 1494, 1498, 1501, 1506, 1513, 1538, 1647, 1659, 2985, 3016, 3020, 3022, 3026, 3030, 3033, 3077, 3077, 3080, 3082, 3084, 3088, 3170, 3175, 3195, 3230, 3524, 3826
Zero-point energy: 803 kJ/mol
Entropy at 298.15 K (vibrations below 60 cm^-1 counted as 60): 511.0 J/(mol K)
Rotational constants (GHz): 0.909, 0.263, 0.234

## CC(C)(C)C(=O)CCC(=O)S, C8H14O2S

Vibrational wavenumbers, cm⁻¹: 25, 38, 44, 85, 179, 194, 217, 254, 256, 275, 283, 327, 349, 358, 369, 387, 452, 487, 503, 563, 598, 723, 739, 845, 852, 936, 955, 960, 968, 975, 1009, 1042, 1050, 1073, 1109, 1202, 1237, 1252, 1269, 1305, 1376, 1401, 1402, 1406, 1432, 1447, 1455, 1485, 1488, 1492, 1506, 1513, 1525, 1759, 1762, 2713, 3032, 3036, 3042, 3051, 3061, 3106, 3108, 3114, 3116, 3117, 3120, 3126, 3137
Zero-point energy: 545 kJ/mol
Entropy at 298.15 K (vibrations below 60 cm^-1 counted as 60): 474.6 J/(mol K)
Rotational constants (GHz): 2.065, 0.466, 0.463

## C1C[C@@H]2CN[C@@H](O[C@@H]3CCOC3)C[C@@H]2CCN1, C13H24N2O2

Vibrational wavenumbers, cm⁻¹: 27, 35, 43, 83, 99, 138, 148, 215, 236, 252, 268, 294, 310, 356, 367, 395, 404, 439, 482, 523, 529, 536, 590, 636, 667, 738, 743, 765, 830, 837, 857, 868, 875, 889, 916, 940, 948, 961, 979, 986, 997, 1005, 1022, 1036, 1060, 1080, 1090, 1101, 1111, 1123, 1131, 1145, 1152, 1160, 1181, 1193, 1209, 1212, 1240, 1244, 1254, 1265, 1271, 1300, 1308, 1314, 1317, 1332, 1338, 1353, 1355, 1363, 1368, 1378, 1380, 1390, 1398, 1401, 1403, 1407, 1415, 1429, 1474, 1477, 1478, 1486, 1488, 1491, 1497, 1501, 1514, 1516, 1526, 2976, 2994, 3002, 3012, 3012, 3015, 3017, 3022, 3030, 3033, 3045, 3056, 3059, 3062, 3077, 3078, 3079, 3082, 3092, 3111, 3119, 3126, 3481, 3519
Zero-point energy: 981 kJ/mol
Entropy at 298.15 K (vibrations below 60 cm^-1 counted as 60): 521.3 J/(mol K)
Rotational constants (GHz): 1.284, 0.200, 0.185